Calculated conformers (isolated molecules, atoms numbered as in the SMILES, hydrogens last, ±0.1 kcal/mol)

CO[C@H]1CCC[C@@H](C#N)N1

conformer: shape | relative energy (kcal/mol)
1: C1-O2-C3-C4 71°; O2 on C3 axial; C8 on C7 axial | 0.00
2: C1-O2-C3-C4 166°; O2 on C3 equatorial; C8 on C7 equatorial | 0.20
3: C1-O2-C3-C4 173°; O2 on C3 axial; C8 on C7 axial | 0.98
4: C1-O2-C3-C4 74°; O2 on C3 equatorial; C8 on C7 equatorial | 3.57
5: C1-O2-C3-C4 174° | 3.83

O=C(Nc1nnn[nH]1)N[C@H]1CCCN1

1: O1-C2-N3-C4 -1°; C2-N3-C4-N5 -178°; O1-C2-N9-C10 -156°; C2-N9-C10-C11 -178°; hydrogen bond N3-H···N14 1.96 Å; hydrogen bond N8-H···O1 2.11 Å | 0.00
2: O1-C2-N3-C4 0°; C2-N3-C4-N5 179°; O1-C2-N9-C10 156°; C2-N9-C10-C11 -55°; hydrogen bond N3-H···N14 1.98 Å; hydrogen bond N8-H···O1 2.11 Å | 0.14
3: O1-C2-N3-C4 -2°; C2-N3-C4-N5 -177°; O1-C2-N9-C10 -158°; C2-N9-C10-C11 172°; hydrogen bond N3-H···N14 2.04 Å; hydrogen bond N8-H···O1 2.10 Å | 1.09
4: O1-C2-N3-C4 0°; C2-N3-C4-N5 -179°; O1-C2-N9-C10 -9°; C2-N9-C10-C11 83°; hydrogen bond N8-H···O1 2.11 Å | 1.87

Cc1ccc([C@H]2C[C@H]2C2CCC2)cc1

1: C4-C5-C6-C7 -150°; C7-C8-C9-C10 164° | 0.00
2: C4-C5-C6-C7 -144°; C7-C8-C9-C10 -84° | 0.85
3: C4-C5-C6-C7 34°; C7-C8-C9-C10 170° | 1.12
4: C4-C5-C6-C7 -136°; C7-C8-C9-C10 -84° | 2.19
5: C4-C5-C6-C7 -155°; C7-C8-C9-C10 145° | 2.51

Cc1ccc([C@H]2C[C@@H]2C2CCC2)cc1

1: C4-C5-C6-C7 149°; C7-C8-C9-C10 -159° | 0.00
2: C4-C5-C6-C7 148°; C7-C8-C9-C10 -35° | 0.38
3: C4-C5-C6-C7 -30°; C7-C8-C9-C10 -31° | 0.39
4: C4-C5-C6-C7 -32°; C7-C8-C9-C10 100° | 0.77
5: C4-C5-C6-C7 149°; C7-C8-C9-C10 79° | 1.25

COc1ccc([C@H](O)Cc2ccccc2)cc1

1: C1-O2-C3-C4 1°; C5-C6-C7-O8 -139°; C6-C7-O8-H24 50°; C6-C7-C9-C10 -64°; C7-C9-C10-C11 -87° | 0.00
2: C1-O2-C3-C4 -179°; C5-C6-C7-O8 -142°; C6-C7-O8-H24 51°; C6-C7-C9-C10 -63°; C7-C9-C10-C11 -87° | 0.15
3: C1-O2-C3-C4 0°; C5-C6-C7-O8 22°; C6-C7-O8-H24 -175°; C6-C7-C9-C10 -179°; C7-C9-C10-C11 82° | 0.52
4: C1-O2-C3-C4 180°; C5-C6-C7-O8 -144°; C6-C7-O8-H24 48°; C6-C7-C9-C10 57°; C7-C9-C10-C11 -98° | 0.53
5: C1-O2-C3-C4 180°; C5-C6-C7-O8 38°; C6-C7-O8-H24 -175°; C6-C7-C9-C10 -180°; C7-C9-C10-C11 -93° | 0.63

O=CCNC(=O)NC[N+](=O)[O-]

1: O1-C2-C3-N4 2°; C2-C3-N4-C5 -165°; C3-N4-C5-O6 -5°; N4-C5-N7-C8 167°; C5-N7-C8-N9 -74° | 0.00
2: O1-C2-C3-N4 152°; C2-C3-N4-C5 78°; C3-N4-C5-O6 4°; N4-C5-N7-C8 -169°; C5-N7-C8-N9 74° | 2.82
3: O1-C2-C3-N4 -159°; C2-C3-N4-C5 -82°; C3-N4-C5-O6 1°; N4-C5-N7-C8 -166°; C5-N7-C8-N9 74° | 2.87